One bond to hydrogen stretched or pressed, calculated positions (pm) and forces (nN, ±0.014). Atoms in the order of the SMILES, hydrogens last

molecule,bond,relaxed length (pm),length (pm),"force on H, away from its neighbour (nN)",energy above the relaxed shape (zJ)
CN(C)/C=C\C=N\c1ccc(N)cc1,N12–H26,100.7,92.7,7.583,28
N#Cc1ccc(COCOCBr)cc1,C11–H22,108.1,118.9,-4.393,26

## CN(C)/C=C\C=N\c1ccc(N)cc1

atom,x (pm),y (pm),z (pm),Fx (nN),Fy (nN),Fz (nN)
C1,-402.8,-70.3,-289.2,0.029,-0.030,0.012
N2,-308.0,-6.0,-200.5,-0.041,-0.003,0.017
C3,-176.9,16.4,-256.1,0.053,0.022,0.043
C4,-326.6,-23.1,-66.1,0.003,-0.009,-0.034
C5,-241.6,-16.7,39.6,0.004,0.014,0.019
C6,-98.1,-1.5,45.4,-0.006,0.019,0.014
N7,-39.4,9.4,159.2,-0.003,-0.002,-0.009
C8,101.2,16.2,160.0,-0.004,0.022,0.001
C9,162.5,101.3,252.1,-0.025,-0.008,0.036
C10,300.5,112.4,258.1,-0.013,0.014,0.014
C11,381.8,35.9,174.3,0.004,0.126,-0.006
N12,521.2,50.5,177.2,-3.693,5.831,2.522
C13,321.1,-51.7,84.3,0.014,0.003,0.017
C14,182.7,-61.3,77.2,0.033,-0.008,0.011
H15,-501.2,-70.6,-243.2,-0.009,-0.004,0.006
H16,-374.7,-173.8,-311.8,-0.008,0.021,0.010
H17,-408.4,-14.9,-382.8,-0.002,0.011,-0.025
H18,-112.5,-72.0,-248.9,-0.003,-0.006,-0.012
H19,-187.7,42.6,-361.1,-0.004,0.001,-0.020
H20,-128.5,99.3,-204.9,-0.022,-0.017,-0.011
H21,-430.6,-41.4,-41.9,-0.002,0.001,-0.006
H22,-288.4,-24.5,136.7,-0.002,-0.006,0.009
H23,-39.5,-0.2,-46.4,0.011,-0.014,-0.013
H24,99.8,159.2,318.4,0.007,-0.003,-0.006
H25,346.1,180.5,328.9,-0.008,-0.007,-0.015
H26,567.1,-24.5,148.0,3.775,-6.077,-2.518
H27,556.7,81.0,266.3,-0.072,0.119,-0.023
H28,382.7,-113.5,20.3,-0.008,0.007,-0.017
H29,137.7,-132.3,9.2,-0.009,-0.017,-0.015

## N#Cc1ccc(COCOCBr)cc1

atom,x (pm),y (pm),z (pm),Fx (nN),Fy (nN),Fz (nN)
N1,-431.3,268.3,-275.1,-0.024,0.018,-0.015
C2,-345.8,202.3,-233.4,0.021,-0.019,0.014
C3,-239.9,120.6,-181.6,-0.010,-0.004,0.030
C4,-110.1,135.0,-231.5,-0.021,0.017,-0.026
C5,-8.3,55.9,-181.2,0.060,-0.010,-0.007
C6,-34.0,-37.9,-81.1,-0.041,0.026,-0.007
C7,78.2,-122.8,-27.5,-0.005,-0.009,0.053
O8,187.3,-44.4,20.3,-0.034,-0.005,0.008
C9,156.3,29.7,134.3,0.079,-0.018,-0.038
O10,132.7,-52.2,247.1,0.025,-0.132,0.143
C11,242.2,-125.7,287.0,-1.239,-2.568,2.908
Br12,380.1,-15.0,373.8,-0.039,-0.021,-0.003
C13,-163.3,-50.8,-31.5,-0.012,-0.038,0.038
C14,-266.7,27.6,-81.3,0.061,0.020,-0.056
H15,-90.6,207.6,-309.2,-0.003,-0.011,0.014
H16,92.5,66.9,-219.0,-0.011,0.005,0.002
H17,120.5,-184.4,-106.6,0.004,-0.012,-0.011
H18,41.1,-188.3,51.6,0.019,0.016,-0.025
H19,241.7,94.7,152.3,0.006,0.016,-0.005
H20,64.7,87.2,122.0,-0.018,-0.004,0.010
H21,293.5,-173.7,204.1,-0.054,-0.081,0.106
H22,207.0,-203.0,370.2,1.261,2.805,-3.138
H23,-183.5,-122.3,47.2,0.006,0.015,-0.016
H24,-367.1,17.7,-42.8,-0.030,-0.005,0.016